## Tautomers, calculated (gas phase, 298.15 K, machine-learned potential, ±0.5 kcal/mol)

| tautomer A | tautomer B | ΔH (A to B) (kcal/mol) | ΔG (A to B) (kcal/mol) |
| --- | --- | --- | --- |
| CC(=O)CNC(O)=NC=CO | CC(=O)CNC(=O)NCC=O | -18.7 | -20.3 |
| C=C(O)CNC(=O)NC=CO | CC(=O)CNC(=O)NCC=O | -17.2 | -19.6 |
| CC(O)=CN=C(O)NC=CO | CC(=O)CNC(=O)NCC=O | -27.7 | -28.1 |
| CC(O)=CNC(=O)NCC=O | CC(=O)CNC(=O)NCC=O | -7.4 | -8.7 |